## Conformers, calculated (isolated molecules, atoms numbered as in the SMILES, hydrogens last, machine-learned potential, ±0.004 eV)

### CN(c1ncc2nccnc2n1)[C@H]1CCCCO1

{"conformer": "1", "shape": "C1-N2-C3-N4 -179°; C1-N2-C13-C14 -63°; N2 on C13 equatorial", "delta_e_ev": 0.000}
{"conformer": "2", "shape": "C1-N2-C3-N4 -178°; C1-N2-C13-C14 -67°; N2 on C13 equatorial", "delta_e_ev": 0.000}
{"conformer": "3", "shape": "C1-N2-C3-N4 -4°; C1-N2-C13-C14 -69°; N2 on C13 equatorial", "delta_e_ev": 0.008}
{"conformer": "4", "shape": "C1-N2-C3-N4 2°; C1-N2-C13-C14 -65°; N2 on C13 equatorial", "delta_e_ev": 0.010}
{"conformer": "5", "shape": "C1-N2-C3-N4 -9°; C1-N2-C13-C14 -74°; N2 on C13 equatorial", "delta_e_ev": 0.011}

### CN(c1nccc2c(Br)cnnc12)[C@@]12CCCC[C@H]1CCCC2

{"conformer": "1", "shape": "C1-N2-C3-N4 135°; C1-N2-C14-C15 -86°; N2 on C14 axial; C23 on C14 equatorial; C20 on C19 equatorial; N2 on C14 axial; C15 on C14 equatorial; C18 on C19 equatorial", "delta_e_ev": 0.000}
{"conformer": "2", "shape": "C1-N2-C3-N4 137°; C1-N2-C14-C15 48°; N2 on C14 axial; C23 on C14 equatorial; C20 on C19 equatorial; N2 on C14 axial; C15 on C14 equatorial; C18 on C19 equatorial", "delta_e_ev": 0.076}

### CN(c1nccc2c(Br)cnnc12)[C@@]12CCCC[C@@H]1CCCC2

{"conformer": "1", "shape": "C1-N2-C3-N4 -135°; C1-N2-C14-C15 -160°; N2 on C14 axial; C23 on C14 equatorial; C20 on C19 axial; N2 on C14 equatorial; C15 on C14 axial; C18 on C19 equatorial", "delta_e_ev": 0.000}
{"conformer": "2", "shape": "C1-N2-C3-N4 -30°; C1-N2-C14-C15 38°; N2 on C14 axial; C23 on C14 equatorial; C20 on C19 axial; N2 on C14 equatorial; C15 on C14 axial; C18 on C19 equatorial", "delta_e_ev": 0.125}
{"conformer": "3", "shape": "C1-N2-C3-N4 -144°; C1-N2-C14-C15 40°; N2 on C14 axial; C23 on C14 equatorial; C20 on C19 axial; N2 on C14 equatorial; C15 on C14 axial; C18 on C19 equatorial", "delta_e_ev": 0.226}

### CN(c1ncccc1F)c1nc2c(n1/C=N/O)CCCCN2

{"conformer": "1", "shape": "C1-N2-C3-N4 1°; C1-N2-C10-N11 -92°; C13-N14-C15-N16 15°; C15-N16-O17-H30 -179°", "delta_e_ev": 0.000}
{"conformer": "2", "shape": "C1-N2-C3-N4 0°; C1-N2-C10-N11 -89°; C13-N14-C15-N16 13°; C15-N16-O17-H30 -180°", "delta_e_ev": 0.007}
{"conformer": "3", "shape": "C1-N2-C3-N4 0°; C1-N2-C10-N11 89°; C13-N14-C15-N16 -14°; C15-N16-O17-H30 180°", "delta_e_ev": 0.047}
{"conformer": "4", "shape": "C1-N2-C3-N4 0°; C1-N2-C10-N11 92°; C13-N14-C15-N16 -4°; C15-N16-O17-H30 -179°", "delta_e_ev": 0.047}

### CN(c1ncccc1F)c1nc2c(n1/C=N\O)CCCCN2

{"conformer": "1", "shape": "C1-N2-C3-N4 -1°; C1-N2-C10-N11 91°; C13-N14-C15-N16 -53°; C15-N16-O17-H30 -177°", "delta_e_ev": 0.000}
{"conformer": "2", "shape": "C1-N2-C3-N4 2°; C1-N2-C10-N11 -97°; C13-N14-C15-N16 50°; C15-N16-O17-H30 178°", "delta_e_ev": 0.041}
{"conformer": "3", "shape": "C1-N2-C3-N4 -121°; C1-N2-C10-N11 18°; C13-N14-C15-N16 47°; C15-N16-O17-H30 178°", "delta_e_ev": 0.113}

### CN(c1nccnn1)[C@H](CO)[C@](C)(CC=O)c1cnncn1

{"conformer": "1", "shape": "C1-N2-C3-N4 -12°; C1-N2-C9-C10 -130°; N2-C9-C10-O11 37°; C9-C10-O11-H31 -86°; N2-C9-C12-C13 -62°; hydrogen bond O11-H···N8 2.21 Å", "delta_e_ev": 0.000}
{"conformer": "2", "shape": "C1-N2-C3-N4 179°; C1-N2-C9-C10 59°; N2-C9-C10-O11 60°; C9-C10-O11-H31 -48°; N2-C9-C12-C13 72°", "delta_e_ev": 0.004}
{"conformer": "3", "shape": "C1-N2-C3-N4 -179°; C1-N2-C9-C10 43°; N2-C9-C10-O11 47°; C9-C10-O11-H31 60°; N2-C9-C12-C13 -178°", "delta_e_ev": 0.049}
{"conformer": "4", "shape": "C1-N2-C3-N4 -180°; C1-N2-C9-C10 50°; N2-C9-C10-O11 -80°; C9-C10-O11-H31 179°; N2-C9-C12-C13 178°", "delta_e_ev": 0.060}
{"conformer": "5", "shape": "C1-N2-C3-N4 -176°; C1-N2-C9-C10 38°; N2-C9-C10-O11 56°; C9-C10-O11-H31 177°; N2-C9-C12-C13 62°", "delta_e_ev": 0.103}